# Calculated electron affinities of radicals (isolated molecules, 298.15 K, machine-learned potential, ±1.9 kJ/mol)

radical              anion                 electron affinity (kJ/mol)
[CH2]C(=O)CC(C)(N)O  [CH2-]C(=O)CC(C)(N)O  236
CC(=O)[CH]C(C)(N)O   CC(=O)[CH-]C(C)(N)O   224
CC(=O)CC(C)([NH])O   CC(=O)CC(C)([NH-])O   160
CC(=O)CC(C)(N)[O]    CC(=O)CC(C)(N)[O-]    231
[O]C(F)CCCl          [O-]C(F)CCCl          292